Enthalpies of isomers (calculated, isolated molecules, 298.15 K)

**C9H17NO2Si (±1 kJ/mol)**

isomer: relative enthalpy (kJ/mol)
C=C[C@@H](O/C=C\C(N)=O)[Si](C)(C)C: 0.0
C=C[C@@H](O/C=C/C(N)=O)[Si](C)(C)C: 0.1

**C8H11F2N3O (±3 kJ/mol)**

ON[C@@H]1C[C@@H](C(F)F)Cc2[nH]cnc21: 0.0
CC(C)COc1nnncc1C(F)F: 87.2
COc1nncc(C(F)F)c1N(C)C: 80.2
NCc1nnc(C(F)F)cc1CCO: 1.5

**C14H24OS (±3 kJ/mol)**

C1CCC[C@@]23CSCC[C@@H]2COC[C@H]3CC1: 32.4
C1CSCC[C@@H]2C[C@@H]3CCOC[C@H]3C[C@H]2C1: 0.0

**C9H14ClN (±0.9 kJ/mol)**

C#C[C@@H]1NCCCCC[C@H]1Cl: 0.0
C#C[C@@H]1NCCCCC[C@@H]1Cl: 6.6

**C13H16F6O3S (±1.4 kJ/mol)**

COC(=O)[C@@H]1S[C@@H](C(=O)CC(F)(F)F)CCC[C@@]1(C)C(F)(F)F: 0.5
COC(=O)[C@@H]1S[C@@H](C(=O)CC(F)(F)F)CCC[C@]1(C)C(F)(F)F: 2.5
COC(=O)[C@@H]1S[C@H](C(=O)CC(F)(F)F)CCC[C@@]1(C)C(F)(F)F: 0.0
COC(=O)[C@@H]1S[C@H](C(=O)CC(F)(F)F)CCC[C@]1(C)C(F)(F)F: 7.2

**C8H13OP (±1.9 kJ/mol)**

C#CC[C@@H](C=O)CP(C)C: 165.9
C=CCC(=O)/C=C/P(C)C: 94.0
CP(C)[C@@H]1C[C@@H]1/C=C/C=O: 114.4
CC#C[C@@H](O)/C=C/P(C)C: 200.8
C#CC[C@@H](CC=O)P(C)C: 168.0
CP(C)[C@@H]1CC=CC(=O)C1: 0.0
CP(C)CC(=C=O)C1CC1: 141.0
C#CC/C=C/CP(C)(C)=O: 50.3